A distorted molecule, calculated positions (Å) and forces (kJ/mol/Å, ±0.9). Atoms in the order of the SMILES, hydrogens last

# N#C[C@@H]1C=C[C@@H](CC(=O)O)C=C1

Energy above the relaxed shape: 756.3 kJ/mol

| atom | x (Å) | y (Å) | z (Å) | Fx (kJ/mol/Å) | Fy (kJ/mol/Å) | Fz (kJ/mol/Å) |
| --- | --- | --- | --- | --- | --- | --- |
| N1 | 2.564 | 0.296 | -3.932 | 1760.9 | -1179.3 | -1640.6 |
| C2 | 1.892 | 0.769 | -3.341 | -1833.6 | 1080.3 | 2003.5 |
| C3 | 0.990 | 0.896 | -1.862 | 133.4 | 522.8 | -169.6 |
| C4 | 1.631 | 1.137 | -0.467 | 244.1 | -225.3 | -150.8 |
| C5 | 1.335 | 0.341 | 0.622 | -86.7 | 246.9 | -699.5 |
| C6 | 0.187 | -0.513 | 0.534 | -135.3 | -413.9 | 368.9 |
| C7 | -0.703 | -0.109 | 1.732 | 684.9 | 891.0 | -270.4 |
| C8 | -1.599 | -0.970 | 2.076 | -1079.5 | -406.6 | 161.1 |
| O9 | -1.871 | -1.996 | 1.539 | 117.4 | -267.1 | -55.9 |
| O10 | -2.668 | -0.458 | 2.830 | 81.8 | 51.8 | 131.1 |
| C11 | -0.697 | -0.630 | -0.638 | 721.7 | 534.0 | -525.3 |
| C12 | -0.115 | 0.043 | -1.858 | -683.9 | -454.0 | 25.5 |
| H13 | 0.646 | 1.972 | -2.108 | -8.6 | -131.8 | 29.5 |
| H14 | 2.643 | 1.585 | -0.690 | -113.9 | 4.6 | 125.3 |
| H15 | 1.991 | 0.370 | 1.356 | 227.2 | -5.1 | 368.8 |
| H16 | 0.544 | -1.615 | 0.960 | -66.0 | 209.6 | -147.0 |
| H17 | -1.031 | 1.068 | 1.453 | 17.2 | -314.5 | 116.5 |
| H18 | 0.004 | -0.006 | 2.530 | 32.3 | 49.5 | 89.9 |
| H19 | -3.288 | -1.162 | 3.119 | 89.7 | 33.8 | -70.6 |
| H20 | -1.406 | -1.313 | -0.731 | -303.5 | -241.9 | -15.5 |
| H21 | -0.787 | -0.048 | -2.949 | 200.6 | 15.3 | 325.1 |